Conformers, calculated (isolated molecules, atoms numbered as in the SMILES, hydrogens last, ±0.1 kcal/mol)

C[Si](C)(C)/C(O)=C/C(=O)CC1CCC1

| conformer | shape | energy above the lowest (kcal/mol) |
| --- | --- | --- |
| 1 | C1-Si2-C5-O6 -177°; Si2-C5-O6-H24 180°; C5-C7-C8-O9 1°; C7-C8-C10-C11 177°; C8-C10-C11-C12 -70°; hydrogen bond O6-H···O9 1.68 Å | 0.00 |
| 2 | C1-Si2-C5-O6 56°; Si2-C5-O6-H24 -180°; C5-C7-C8-O9 -1°; C7-C8-C10-C11 166°; C8-C10-C11-C12 -175°; hydrogen bond O6-H···O9 1.68 Å | 0.02 |
| 3 | C1-Si2-C5-O6 -180°; Si2-C5-O6-H24 180°; C5-C7-C8-O9 1°; C7-C8-C10-C11 78°; C8-C10-C11-C12 65°; hydrogen bond O6-H···O9 1.67 Å | 0.09 |
| 4 | C1-Si2-C5-O6 -180°; Si2-C5-O6-H24 180°; C5-C7-C8-O9 0°; C7-C8-C10-C11 80°; C8-C10-C11-C12 70°; hydrogen bond O6-H···O9 1.67 Å | 0.67 |

C[Si](C)(C)/C(O)=C\C(=O)CC1CCC1

| conformer | shape | energy above the lowest (kcal/mol) |
| --- | --- | --- |
| 1 | C1-Si2-C5-O6 114°; Si2-C5-O6-H24 0°; C5-C7-C8-O9 0°; C7-C8-C10-C11 -175°; C8-C10-C11-C12 176° | 0.00 |
| 2 | C1-Si2-C5-O6 111°; Si2-C5-O6-H24 0°; C5-C7-C8-O9 4°; C7-C8-C10-C11 75°; C8-C10-C11-C12 63° | 0.23 |

O=CC[C@@H](F)CC(F)(F)F

| conformer | shape | energy above the lowest (kcal/mol) |
| --- | --- | --- |
| 1 | O1-C2-C3-C4 2°; C2-C3-C4-F5 168°; C3-C4-C6-C7 172°; C4-C6-C7-F8 65° | 0.00 |
| 2 | O1-C2-C3-C4 16°; C2-C3-C4-F5 70°; C3-C4-C6-C7 75°; C4-C6-C7-F8 53° | 0.64 |
| 3 | O1-C2-C3-C4 -6°; C2-C3-C4-F5 -66°; C3-C4-C6-C7 63°; C4-C6-C7-F8 170° | 0.80 |
| 4 | O1-C2-C3-C4 20°; C2-C3-C4-F5 70°; C3-C4-C6-C7 174°; C4-C6-C7-F8 -173° | 1.18 |
| 5 | O1-C2-C3-C4 -110°; C2-C3-C4-F5 -63°; C3-C4-C6-C7 170°; C4-C6-C7-F8 -55° | 1.37 |

O=C(Oc1cnncn1)c1ccccc1

| conformer | shape | energy above the lowest (kcal/mol) |
| --- | --- | --- |
| 1 | O1-C2-O3-C4 -3°; C2-O3-C4-C5 -47°; O1-C2-C10-C11 -179° | 0.00 |
| 2 | O1-C2-O3-C4 11°; C2-O3-C4-C5 -114°; O1-C2-C10-C11 2° | 0.67 |

COC[N@@]1C[C@@H]1CC#N

| conformer | shape | energy above the lowest (kcal/mol) |
| --- | --- | --- |
| 1 | C1-O2-C3-N4 -179°; O2-C3-N4-C5 -34°; C5-C6-C7-C8 -150° | 0.00 |
| 2 | C1-O2-C3-N4 -69°; O2-C3-N4-C5 -153°; C5-C6-C7-C8 88° | 0.01 |
| 3 | C1-O2-C3-N4 -66°; O2-C3-N4-C5 -144°; C5-C6-C7-C8 -145° | 0.12 |
| 4 | C1-O2-C3-N4 178°; O2-C3-N4-C5 -36°; C5-C6-C7-C8 88° | 0.20 |
| 5 | C1-O2-C3-N4 68°; O2-C3-N4-C5 86°; C5-C6-C7-C8 87° | 0.39 |

COC[N@@]1C[C@H]1CC#N

| conformer | shape | energy above the lowest (kcal/mol) |
| --- | --- | --- |
| 1 | C1-O2-C3-N4 -175°; O2-C3-N4-C5 -28°; C5-C6-C7-C8 135° | 0.00 |
| 2 | C1-O2-C3-N4 -67°; O2-C3-N4-C5 -145°; C5-C6-C7-C8 -91° | 0.91 |
| 3 | C1-O2-C3-N4 176°; O2-C3-N4-C5 -24°; C5-C6-C7-C8 -94° | 1.11 |
| 4 | C1-O2-C3-N4 -64°; O2-C3-N4-C5 -136°; C5-C6-C7-C8 161° | 1.44 |
| 5 | C1-O2-C3-N4 68°; O2-C3-N4-C5 90°; C5-C6-C7-C8 145° | 1.74 |